Computed bonds broken and formed (isolated molecules, 298.15 K, bond dissociation enthalpies in kJ/mol, from a machine-learned potential, ±2 kJ/mol)

COc1ccc2ccc(N)nc2c1 + hydrogen bromide, Br -> bromomethane, CBr + Nc1ccc2ccc(O)cc2n1
Broken: C-O in COc1ccc2ccc(N)nc2c1 273.7, Br-H in hydrogen bromide, Br 364.7
Formed: C-Br in bromomethane, CBr 293.5, O-H in Nc1ccc2ccc(O)cc2n1 366.4
ΔH = 638.4 - 659.9 = -21.5 kJ/mol